Bonds broken and formed, calculated (gas phase, 298.15 K, bond dissociation enthalpies in kJ/mol, from a machine-learned potential, ±2 kJ/mol)

CCC(C)CCC=O + chloromethane, CCl → ethane, CC + CCC(Cl)CCC=O: ΔH -18.2 kJ/mol
  broken: C-C in CCC(C)CCC=O 367.4, C-Cl in chloromethane, CCl 349.7
  formed: C-C in ethane, CC 376.5, C-Cl in CCC(Cl)CCC=O 358.8

CCCC(=O)C(C)C + chlorine, ClCl → CCCC(=O)C(C)Cl + chloromethane, CCl: ΔH -83.9 kJ/mol
  broken: C-C in CCCC(=O)C(C)C 335.7, Cl-Cl in chlorine, ClCl 242.0
  formed: C-Cl in CCCC(=O)C(C)Cl 311.9, C-Cl in chloromethane, CCl 349.7